**Bond strengths, calculated (gas phase, 298.15 K, from a machine-learned potential, ±0.5 kcal/mol)**

**CSC(=O)Cc1ccccc1**

{"bond": "C-S", "radicals_formed": "[CH3] + O=C([S])Cc1ccccc1", "bond_dissociation_enthalpy_kcal_per_mol": 77.8}
{"bond": "C-S", "radicals_formed": "C[S] + O=[C]Cc1ccccc1", "bond_dissociation_enthalpy_kcal_per_mol": 75.5}
{"bond": "C-C", "radicals_formed": "CS[C]=O + [CH2]c1ccccc1", "bond_dissociation_enthalpy_kcal_per_mol": 70.5}
{"bond": "C-C", "radicals_formed": "[CH2]C(=O)SC + [c]1ccccc1", "bond_dissociation_enthalpy_kcal_per_mol": 97.4}
{"bond": "C-H", "radicals_formed": "[CH2]SC(=O)Cc1ccccc1 + [H]", "bond_dissociation_enthalpy_kcal_per_mol": 95.6}
{"bond": "C-H", "radicals_formed": "CSC(=O)[CH]c1ccccc1 + [H]", "bond_dissociation_enthalpy_kcal_per_mol": 83.6}
{"bond": "C-H", "radicals_formed": "CSC(=O)Cc1[c]cccc1 + [H]", "bond_dissociation_enthalpy_kcal_per_mol": 112.9}
{"bond": "C-H", "radicals_formed": "CSC(=O)Cc1c[c]ccc1 + [H]", "bond_dissociation_enthalpy_kcal_per_mol": 112.7}
{"bond": "C-H", "radicals_formed": "CSC(=O)Cc1cc[c]cc1 + [H]", "bond_dissociation_enthalpy_kcal_per_mol": 112.9}

**CSC(=O)Cc1cccs1**

{"bond": "C-S", "radicals_formed": "[CH3] + O=C([S])Cc1cccs1", "bond_dissociation_enthalpy_kcal_per_mol": 75.6}
{"bond": "C-S", "radicals_formed": "C[S] + O=[C]Cc1cccs1", "bond_dissociation_enthalpy_kcal_per_mol": 75.3}
{"bond": "C-C", "radicals_formed": "CS[C]=O + [CH2]c1cccs1", "bond_dissociation_enthalpy_kcal_per_mol": 67.0}
{"bond": "C-C", "radicals_formed": "[CH2]C(=O)SC + [c]1cccs1", "bond_dissociation_enthalpy_kcal_per_mol": 101.7}
{"bond": "C-H", "radicals_formed": "[CH2]SC(=O)Cc1cccs1 + [H]", "bond_dissociation_enthalpy_kcal_per_mol": 95.7}
{"bond": "C-H", "radicals_formed": "CSC(=O)[CH]c1cccs1 + [H]", "bond_dissociation_enthalpy_kcal_per_mol": 79.3}
{"bond": "C-H", "radicals_formed": "CSC(=O)Cc1[c]ccs1 + [H]", "bond_dissociation_enthalpy_kcal_per_mol": 115.6}
{"bond": "C-H", "radicals_formed": "CSC(=O)Cc1c[c]cs1 + [H]", "bond_dissociation_enthalpy_kcal_per_mol": 115.5}
{"bond": "C-H", "radicals_formed": "CSC(=O)Cc1cc[c]s1 + [H]", "bond_dissociation_enthalpy_kcal_per_mol": 117.6}

**CSC(=O)Cc1ccncc1**

{"bond": "C-S", "radicals_formed": "[CH3] + O=C([S])Cc1ccncc1", "bond_dissociation_enthalpy_kcal_per_mol": 78.3}
{"bond": "C-S", "radicals_formed": "C[S] + O=[C]Cc1ccncc1", "bond_dissociation_enthalpy_kcal_per_mol": 75.7}
{"bond": "C-C", "radicals_formed": "CS[C]=O + [CH2]c1ccncc1", "bond_dissociation_enthalpy_kcal_per_mol": 71.0}
{"bond": "C-C", "radicals_formed": "[CH2]C(=O)SC + [c]1ccncc1", "bond_dissociation_enthalpy_kcal_per_mol": 97.0}
{"bond": "C-H", "radicals_formed": "[CH2]SC(=O)Cc1ccncc1 + [H]", "bond_dissociation_enthalpy_kcal_per_mol": 95.8}
{"bond": "C-H", "radicals_formed": "CSC(=O)[CH]c1ccncc1 + [H]", "bond_dissociation_enthalpy_kcal_per_mol": 85.2}
{"bond": "C-H", "radicals_formed": "CSC(=O)Cc1[c]cncc1 + [H]", "bond_dissociation_enthalpy_kcal_per_mol": 113.4}
{"bond": "C-H", "radicals_formed": "CSC(=O)Cc1c[c]ncc1 + [H]", "bond_dissociation_enthalpy_kcal_per_mol": 107.3}

**CSCC(=O)SC**

{"bond": "C-S", "radicals_formed": "[CH3] + CSC(=O)C[S]", "bond_dissociation_enthalpy_kcal_per_mol": 75.3}
{"bond": "C-S", "radicals_formed": "C[S] + [CH2]C(=O)SC", "bond_dissociation_enthalpy_kcal_per_mol": 67.4}
{"bond": "C-C", "radicals_formed": "[CH2]SC + CS[C]=O", "bond_dissociation_enthalpy_kcal_per_mol": 74.7}
{"bond": "C-S", "radicals_formed": "CSC[C]=O + C[S]", "bond_dissociation_enthalpy_kcal_per_mol": 75.0}
{"bond": "C-S", "radicals_formed": "CSCC(=O)[S] + [CH3]", "bond_dissociation_enthalpy_kcal_per_mol": 72.7}
{"bond": "C-H", "radicals_formed": "[CH2]SCC(=O)SC + [H]", "bond_dissociation_enthalpy_kcal_per_mol": 94.7}
{"bond": "C-H", "radicals_formed": "CS[CH]C(=O)SC + [H]", "bond_dissociation_enthalpy_kcal_per_mol": 84.6}
{"bond": "C-H", "radicals_formed": "[CH2]SC(=O)CSC + [H]", "bond_dissociation_enthalpy_kcal_per_mol": 95.5}